**Computed conformers (gas phase, atoms numbered as in the SMILES, hydrogens last, machine-learned potential, ±0.1 kcal/mol)**

COc1ccc(C=C=Cc2ccncc2)cc1

conformer,shape,relative energy (kcal/mol)
1,C1-O2-C3-C4 -2°; C5-C6-C7-C8 -180°; C8-C9-C10-C11 1°,0.00
2,C1-O2-C3-C4 -179°; C5-C6-C7-C8 3°; C8-C9-C10-C11 -179°,0.01
3,C1-O2-C3-C4 180°; C5-C6-C7-C8 -179°; C8-C9-C10-C11 179°,0.13

CC(=O)C[C@@H](C#N)CC(N)=O

conformer,shape,relative energy (kcal/mol)
1,C1-C2-C4-C5 154°; C2-C4-C5-C6 176°; C4-C5-C8-C9 -50°; C5-C8-C9-N10 -93°; C8-C9-N10-H20 171°,0.00
2,C1-C2-C4-C5 102°; C2-C4-C5-C6 -63°; C4-C5-C8-C9 62°; C5-C8-C9-N10 -111°; C8-C9-N10-H20 173°; hydrogen bond N10-H···O3 2.19 Å,0.30
3,C1-C2-C4-C5 159°; C2-C4-C5-C6 156°; C4-C5-C8-C9 51°; C5-C8-C9-N10 101°; C8-C9-N10-H20 -12°,1.01
4,C1-C2-C4-C5 -171°; C2-C4-C5-C6 67°; C4-C5-C8-C9 67°; C5-C8-C9-N10 -169°; C8-C9-N10-H20 -8°,2.13

O=C(Cc1ccco1)OCOc1ccccc1

conformer,shape,relative energy (kcal/mol)
1,O1-C2-C3-C4 96°; C2-C3-C4-C5 -101°; O1-C2-O9-C10 -11°; C2-O9-C10-O11 -128°; O9-C10-O11-C12 72°,0.00
2,O1-C2-C3-C4 141°; C2-C3-C4-C5 114°; O1-C2-O9-C10 4°; C2-O9-C10-O11 82°; O9-C10-O11-C12 73°,0.34
3,O1-C2-C3-C4 132°; C2-C3-C4-C5 120°; O1-C2-O9-C10 -5°; C2-O9-C10-O11 -178°; O9-C10-O11-C12 76°,0.39
4,O1-C2-C3-C4 116°; C2-C3-C4-C5 113°; O1-C2-O9-C10 -8°; C2-O9-C10-O11 -172°; O9-C10-O11-C12 75°,0.39
5,O1-C2-C3-C4 -104°; C2-C3-C4-C5 -94°; O1-C2-O9-C10 7°; C2-O9-C10-O11 176°; O9-C10-O11-C12 -76°,0.76

C#CCC(O)(O)Cl

conformer,shape,relative energy (kcal/mol)
1,C2-C3-C4-O5 -173°; C3-C4-O5-H11 175°; C3-C4-O6-H12 58°,0.00
2,C2-C3-C4-O5 70°; C3-C4-O5-H11 -175°; C3-C4-O6-H12 51°,1.44
3,C2-C3-C4-O5 -63°; C3-C4-O5-H11 -169°; C3-C4-O6-H12 169°,3.63

c1ccc(CNc2cc[nH]c2)cc1

conformer,shape,relative energy (kcal/mol)
1,C3-C4-C5-N6 127°; C4-C5-N6-C7 -176°; C5-N6-C7-C8 169°,0.00
2,C3-C4-C5-N6 160°; C4-C5-N6-C7 -62°; C5-N6-C7-C8 175°,0.59
3,C3-C4-C5-N6 161°; C4-C5-N6-C7 -83°; C5-N6-C7-C8 30°,1.06
4,C3-C4-C5-N6 57°; C4-C5-N6-C7 176°; C5-N6-C7-C8 48°,1.25
5,C3-C4-C5-N6 88°; C4-C5-N6-C7 -75°; C5-N6-C7-C8 153°,1.71

Cc1nc(C(=O)Nc2ccccc2)ns1

conformer,shape,relative energy (kcal/mol)
1,N3-C4-C5-O6 -179°; C4-C5-N7-C8 178°; C5-N7-C8-C9 -177°; hydrogen bond N7-H···N3 2.16 Å,0.00
2,N3-C4-C5-O6 1°; C4-C5-N7-C8 -179°; C5-N7-C8-C9 -1°; hydrogen bond N7-H···N14 2.16 Å,0.34